Vibrations (computed, gas phase, harmonic)

O=CCC(=O)/C=C/CCc1ccccc1, C13H14O2:

Vibrational wavenumbers, cm⁻¹: 22, 23, 43, 61, 81, 106, 113, 151, 211, 222, 276, 342, 365, 404, 412, 468, 499, 512, 551, 573, 628, 682, 713, 761, 772, 791, 847, 862, 890, 902, 929, 965, 990, 999, 1006, 1013, 1019, 1031, 1049, 1066, 1078, 1116, 1161, 1172, 1193, 1200, 1222, 1236, 1262, 1293, 1313, 1332, 1340, 1358, 1373, 1375, 1416, 1473, 1484, 1488, 1496, 1534, 1633, 1654, 1689, 1724, 1776, 2954, 3032, 3044, 3076, 3084, 3096, 3146, 3154, 3164, 3176, 3176, 3186, 3194, 3206
Zero-point energy: 624.6 kJ/mol
Entropy at 298.15 K (vibrations below 60 cm^-1 counted as 60): 508.9 J/(mol K)
Rotational constants (GHz): 0.814, 0.410, 0.375

O=CCC(=O)/C=C\CCl, C6H7ClO2:

Vibrational wavenumbers, cm⁻¹: 18, 33, 60, 78, 155, 184, 250, 310, 389, 450, 516, 627, 672, 755, 789, 862, 923, 927, 973, 1017, 1053, 1061, 1136, 1190, 1242, 1255, 1269, 1283, 1414, 1445, 1470, 1482, 1671, 1733, 1779, 2959, 3076, 3092, 3152, 3166, 3182, 3189
Zero-point energy: 312.7 kJ/mol
Entropy at 298.15 K (vibrations below 60 cm^-1 counted as 60): 422.7 J/(mol K)
Rotational constants (GHz): 4.059, 0.507, 0.470

O=CCC(=O)/C=C/CO, C6H8O3:

Vibrational wavenumbers, cm⁻¹: 51, 67, 79, 135, 153, 219, 236, 270, 303, 458, 484, 532, 636, 654, 798, 828, 904, 951, 991, 1020, 1026, 1065, 1138, 1166, 1217, 1260, 1274, 1305, 1333, 1392, 1415, 1419, 1475, 1491, 1692, 1727, 1778, 2957, 3014, 3078, 3079, 3151, 3165, 3194, 3840
Zero-point energy: 349.4 kJ/mol
Entropy at 298.15 K (vibrations below 60 cm^-1 counted as 60): 415.1 J/(mol K)
Rotational constants (GHz): 2.308, 0.960, 0.723